Conformers, computed (gas phase, atoms numbered as in the SMILES, hydrogens last, machine-learned potential, ±0.004 eV)

**CC[C@@H](CO)C(N)=O**

conformer: shape | relative energy (eV)
1: C1-C2-C3-C4 177°; C2-C3-C4-O5 56°; C3-C4-O5-H17 47°; C2-C3-C6-N7 110°; C3-C6-N7-H18 -3°; hydrogen bond O5-H···O8 1.99 Å | 0.000
2: C1-C2-C3-C4 171°; C2-C3-C4-O5 173°; C3-C4-O5-H17 -73°; C2-C3-C6-N7 93°; C3-C6-N7-H18 6° | 0.031
3: C1-C2-C3-C4 172°; C2-C3-C4-O5 -169°; C3-C4-O5-H17 -174°; C2-C3-C6-N7 155°; C3-C6-N7-H18 23° | 0.057
4: C1-C2-C3-C4 175°; C2-C3-C4-O5 56°; C3-C4-O5-H17 178°; C2-C3-C6-N7 -70°; C3-C6-N7-H18 -16°; hydrogen bond N7-H···O5 2.08 Å | 0.070

**CC/C=C/CC(C)C**

1: C1-C2-C3-C4 118°; C3-C4-C5-C6 119°; C4-C5-C6-C7 173° | 0.000
2: C1-C2-C3-C4 -118°; C3-C4-C5-C6 119°; C4-C5-C6-C7 -64° | 0.003
3: C1-C2-C3-C4 0°; C3-C4-C5-C6 119°; C4-C5-C6-C7 -63° | 0.009
4: C1-C2-C3-C4 118°; C3-C4-C5-C6 112°; C4-C5-C6-C7 -175° | 0.020
5: C1-C2-C3-C4 118°; C3-C4-C5-C6 114°; C4-C5-C6-C7 61° | 0.030

**CC/C=C\CC(C)C**

1: C1-C2-C3-C4 -115°; C3-C4-C5-C6 116°; C4-C5-C6-C7 172° | 0.000
2: C1-C2-C3-C4 108°; C3-C4-C5-C6 111°; C4-C5-C6-C7 -65° | 0.007
3: C1-C2-C3-C4 116°; C3-C4-C5-C6 -88°; C4-C5-C6-C7 -62° | 0.026
4: C1-C2-C3-C4 120°; C3-C4-C5-C6 91°; C4-C5-C6-C7 -177° | 0.027
5: C1-C2-C3-C4 107°; C3-C4-C5-C6 98°; C4-C5-C6-C7 62° | 0.029

**COc1cc(C)c(OC/C=N\O)cc1F**

1: C1-O2-C3-C4 0°; C5-C7-O8-C9 -178°; C7-O8-C9-C10 179°; O8-C9-C10-N11 -179°; C10-N11-O12-H26 180° | 0.000
2: C1-O2-C3-C4 -1°; C5-C7-O8-C9 179°; C7-O8-C9-C10 -73°; O8-C9-C10-N11 176°; C10-N11-O12-H26 -179° | 0.019
3: C1-O2-C3-C4 180°; C5-C7-O8-C9 -179°; C7-O8-C9-C10 178°; O8-C9-C10-N11 -179°; C10-N11-O12-H26 180° | 0.074
4: C1-O2-C3-C4 -180°; C5-C7-O8-C9 -180°; C7-O8-C9-C10 74°; O8-C9-C10-N11 -139°; C10-N11-O12-H26 177° | 0.100

**NC[C@@H]1CCC(=O)[C@H](C(N)=O)C1**

1: H13-N1-C2-C3 171°; N1-C2-C3-C4 -62°; C6-C8-C9-N10 -13°; C8-C9-N10-H23 177°; hydrogen bond N10-H···O7 1.92 Å | 0.000
2: H13-N1-C2-C3 -71°; N1-C2-C3-C4 -173°; C6-C8-C9-N10 -9°; C8-C9-N10-H23 8°; hydrogen bond N10-H···O7 1.91 Å | 0.016
3: H13-N1-C2-C3 -62°; N1-C2-C3-C4 -175°; C6-C8-C9-N10 -12°; C8-C9-N10-H23 178°; hydrogen bond N10-H···O7 1.92 Å | 0.017
4: H13-N1-C2-C3 -58°; N1-C2-C3-C4 -63°; C6-C8-C9-N10 -12°; C8-C9-N10-H23 177°; hydrogen bond N10-H···O7 1.92 Å | 0.029
5: H13-N1-C2-C3 -60°; N1-C2-C3-C4 63°; C6-C8-C9-N10 -13°; C8-C9-N10-H23 177°; hydrogen bond N10-H···O7 1.92 Å | 0.049

**C=CC[SiH2]CC(=O)O**

1: C1-C2-C3-Si4 100°; C2-C3-Si4-C5 51°; C3-Si4-C5-C6 57°; Si4-C5-C6-O7 -80°; C5-C6-O8-H18 -177° | 0.000
2: C1-C2-C3-Si4 104°; C2-C3-Si4-C5 54°; C3-Si4-C5-C6 61°; Si4-C5-C6-O7 92°; C5-C6-O8-H18 178° | 0.020
3: C1-C2-C3-Si4 110°; C2-C3-Si4-C5 -84°; C3-Si4-C5-C6 43°; Si4-C5-C6-O7 -97°; C5-C6-O8-H18 -176° | 0.034
4: C1-C2-C3-Si4 105°; C2-C3-Si4-C5 178°; C3-Si4-C5-C6 63°; Si4-C5-C6-O7 -80°; C5-C6-O8-H18 -177° | 0.036
5: C1-C2-C3-Si4 -115°; C2-C3-Si4-C5 74°; C3-Si4-C5-C6 -57°; Si4-C5-C6-O7 -73°; C5-C6-O8-H18 -176° | 0.055